# Enthalpies of isomers of C6H6N2O3 (computed, isolated molecules, 298.15 K, ±2 kJ/mol)

| isomer | enthalpy above the lowest of these (kJ/mol) |
| --- | --- |
| O=[N+]([O-])c1ncccc1CO | 296 |
| O=[N+]([O-])c1cccnc1CO | 290 |
| NC(=O)c1cccnc1OO | 183 |
| O=c1cc([C@@H]2CO2)[nH]c(=O)[nH]1 | 0 |